Torsional energies (calculated, isolated molecules, the rest relaxed at each angle, atoms numbered as in the SMILES, hydrogens last, from a machine-learned potential, ±0.4 kJ/mol):

**CP(C)[C@@H]1CCCC1=O**

C1-P2-C4-C5 angle (degrees): energy (kJ/mol)
- 0: 20
- 30: 21
- 60: 6
- 90: 1
- 120: 11
- 150: 14
- 180: 3
- 210: 3
- 240: 18
- 270: 19
- 300: 11
- 330: 8

**[SiH3]Cc1ccncc1**

Si1-C2-C3-C4 angle (degrees): energy (kJ/mol)
- 0: 11
- 30: 8
- 60: 3
- 90: 0
- 120: 3
- 150: 8
- 180: 11
- 210: 8
- 240: 3
- 270: 0
- 300: 3
- 330: 8

**C=C(C)[P@@H]C**

C1-C2-P4-C5 angle (degrees): energy (kJ/mol)
- 0: 3
- 30: 0
- 60: 5
- 90: 4
- 120: 1
- 150: 2
- 180: 9
- 210: 8
- 240: 3
- 270: 5
- 300: 11
- 330: 12